Vibrations, computed (gas phase, harmonic)

C=COC(=O)C[Si](C)(C)C, C7H14O2Si

Vibrational wavenumbers, cm⁻¹: 19, 40, 84, 85, 144, 151, 160, 163, 170, 180, 211, 220, 247, 266, 414, 456, 561, 640, 681, 685, 700, 714, 717, 724, 738, 812, 823, 861, 875, 878, 884, 900, 992, 1022, 1108, 1160, 1181, 1270, 1292, 1295, 1301, 1318, 1428, 1452, 1456, 1458, 1460, 1470, 1471, 1476, 1698, 1793, 3028, 3029, 3029, 3069, 3111, 3111, 3113, 3114, 3115, 3118, 3136, 3174, 3234, 3277
Zero-point energy: 514.2 kJ/mol
Entropy at 298.15 K (vibrations below 60 cm^-1 counted as 60): 490.0 J/(mol K)
Rotational constants (GHz): 1.960, 0.622, 0.568

C#CCC/C(=N/C)c1ccc(F)cc1, C12H12FN

Vibrational wavenumbers, cm⁻¹: 28, 38, 63, 71, 117, 152, 168, 196, 232, 281, 323, 346, 389, 410, 419, 451, 517, 538, 580, 634, 645, 649, 659, 671, 749, 834, 836, 841, 853, 920, 962, 967, 980, 1023, 1035, 1079, 1089, 1110, 1123, 1176, 1180, 1199, 1240, 1265, 1300, 1313, 1325, 1356, 1375, 1434, 1438, 1474, 1482, 1494, 1508, 1549, 1635, 1655, 1710, 2175, 3023, 3036, 3050, 3092, 3098, 3113, 3122, 3183, 3192, 3216, 3216, 3463
Zero-point energy: 544.7 kJ/mol
Entropy at 298.15 K (vibrations below 60 cm^-1 counted as 60): 487.7 J/(mol K)
Rotational constants (GHz): 1.038, 0.441, 0.399